Electron affinities of radicals (computed, isolated molecules, 298.15 K, machine-learned potential, ±2 kJ/mol)

{"radical": "[O]C1(CCO)CCSCO1", "anion": "[O-]C1(CCO)CCSCO1", "electron_affinity_kj_per_mol": 306.4}